# Computed electron affinities of radicals (isolated molecules, 298.15 K, ±2 kJ/mol)

radical: anion; electron affinity (kJ/mol)
[CH2]S(=O)(=O)CNC(=O)C(N)CN: [CH2-]S(=O)(=O)CNC(=O)C(N)CN; 249
CS(=O)(=O)[CH]NC(=O)C(N)CN: CS(=O)(=O)[CH-]NC(=O)C(N)CN; 198
CS(=O)(=O)C[N]C(=O)C(N)CN: CS(=O)(=O)C[N-]C(=O)C(N)CN; 364
CS(=O)(=O)CNC(=O)[C](N)CN: CS(=O)(=O)CNC(=O)[C-](N)CN; 151